## Heats of reaction, computed (isolated molecules, 298.15 K, machine-learned potential, ±0.5 kcal/mol)

reaction: type, ΔH (kcal/mol), ΔG (kcal/mol)
C[SiH2]C#N + ClCl → N#C[SiH2]CCl + Cl: chlorination of a saturated carbon, -22.5, -22.3
C[SiH2]C(=O)O + CO → COC(=O)[SiH2]C + O: esterification with methanol, -5.0, -3.8
C[SiH2]C(C)(C)C + ClCl → CC(C)(C)[SiH2]CCl + Cl: chlorination of a saturated carbon, -24.1, -23.2
C[SiH2]C(C)=O + C → CC + C[SiH2]C=O: exchange of groups with methane, 10.9, 10.3
C[SiH2]C(C)C + ClCl → CC(C)[SiH2]CCl + Cl: chlorination of a saturated carbon, -24.9, -24.3
C[SiH2]C(N)=O + O → C[SiH2]C(=O)O + N: hydrolysis of the C(=O)-N bond, 0.8, 1.1
C[SiH2]C1CC1 + [H][H] → C[SiH2]C(C)C: opening of the three-membered ring with hydrogen, -34.8, -26.9
C[SiH2]C1CO1 + ClCl → ClC[SiH2]C1CO1 + Cl: chlorination of a saturated carbon, -24.2, -23.8